Conformers, calculated (isolated molecules, atoms numbered as in the SMILES, hydrogens last, ±0.1 kcal/mol)

CCc1oc(C(F)(F)F)c(CO)c1C(F)(F)F

conformer	shape	energy above the lowest (kcal/mol)
1	C1-C2-C3-O4 -79°; O4-C5-C6-F7 56°; C5-C10-C11-O12 95°; C10-C11-O12-H25 69°; C10-C13-C14-F15 -70°	0.00
2	C1-C2-C3-O4 89°; O4-C5-C6-F7 -179°; C5-C10-C11-O12 95°; C10-C11-O12-H25 67°; C10-C13-C14-F15 56°	0.12
3	C1-C2-C3-O4 -82°; O4-C5-C6-F7 168°; C5-C10-C11-O12 82°; C10-C11-O12-H25 -70°; C10-C13-C14-F15 173°	0.62
4	C1-C2-C3-O4 91°; O4-C5-C6-F7 47°; C5-C10-C11-O12 83°; C10-C11-O12-H25 -68°; C10-C13-C14-F15 -178°	0.66
5	C1-C2-C3-O4 81°; O4-C5-C6-F7 171°; C5-C10-C11-O12 120°; C10-C11-O12-H25 -64°; C10-C13-C14-F15 -36°	0.69

CP(C)[C@@](N)(O)CCCO

conformer	shape	energy above the lowest (kcal/mol)
1	C1-P2-C4-N5 -165°; P2-C4-N5-H17 59°; P2-C4-O6-H19 -177°; P2-C4-C7-C8 -156°; C4-C7-C8-C9 -63°; hydrogen bond O6-H···O10 2.01 Å; hydrogen bond O10-H···N5 1.89 Å	0.00
2	C1-P2-C4-N5 -172°; P2-C4-N5-H17 -50°; P2-C4-O6-H19 -76°; P2-C4-C7-C8 176°; C4-C7-C8-C9 179°	4.77
3	C1-P2-C4-N5 -73°; P2-C4-N5-H17 -48°; P2-C4-O6-H19 -77°; P2-C4-C7-C8 57°; C4-C7-C8-C9 179°	4.90
4	C1-P2-C4-N5 -57°; P2-C4-N5-H17 -171°; P2-C4-O6-H19 -82°; P2-C4-C7-C8 172°; C4-C7-C8-C9 57°; hydrogen bond O10-H···O6 2.05 Å	5.38
5	C1-P2-C4-N5 -172°; P2-C4-N5-H17 175°; P2-C4-O6-H19 -54°; P2-C4-C7-C8 -61°; C4-C7-C8-C9 -72°; hydrogen bond O10-H···O6 1.85 Å	5.39

COC(=O)c1cc2cccc(C3CC3)c2[nH]1

conformer	shape	energy above the lowest (kcal/mol)
1	C1-O2-C3-O4 0°; O2-C3-C5-C6 1°; C10-C11-C12-C13 110°	0.00
2	C1-O2-C3-O4 0°; O2-C3-C5-C6 1°; C10-C11-C12-C13 44°	0.01
3	C1-O2-C3-O4 0°; O2-C3-C5-C6 -179°; C10-C11-C12-C13 44°	1.18
4	C1-O2-C3-O4 0°; O2-C3-C5-C6 0°; C10-C11-C12-C13 144°	1.57

CCc1cccnc1P(=O)(O)O

conformer	shape	energy above the lowest (kcal/mol)
1	C1-C2-C3-C4 87°; N7-C8-P9-O10 -132°; C8-P9-O11-H21 134°; C8-P9-O12-H22 5°; hydrogen bond O12-H···N7 1.94 Å	0.00
2	C1-C2-C3-C4 82°; N7-C8-P9-O10 128°; C8-P9-O11-H21 0°; C8-P9-O12-H22 -132°; hydrogen bond O11-H···N7 1.92 Å	0.35
3	C1-C2-C3-C4 -2°; N7-C8-P9-O10 128°; C8-P9-O11-H21 -1°; C8-P9-O12-H22 -131°; hydrogen bond O11-H···N7 1.93 Å	0.88
4	C1-C2-C3-C4 86°; N7-C8-P9-O10 129°; C8-P9-O11-H21 3°; C8-P9-O12-H22 82°; hydrogen bond O11-H···N7 1.92 Å	1.63

CN(C)CBCN

conformer	shape	energy above the lowest (kcal/mol)
1	C1-N2-C4-B5 169°; N2-C4-B5-C6 -21°; C4-B5-C6-N7 -20°; B5-C6-N7-H19 158°; hydrogen bond N7-H···N2 2.18 Å	0.00
2	C1-N2-C4-B5 -66°; N2-C4-B5-C6 -180°; C4-B5-C6-N7 2°; B5-C6-N7-H19 -58°	0.66
3	C1-N2-C4-B5 -75°; N2-C4-B5-C6 -8°; C4-B5-C6-N7 -155°; B5-C6-N7-H19 -48°	1.45
4	C1-N2-C4-B5 -66°; N2-C4-B5-C6 178°; C4-B5-C6-N7 0°; B5-C6-N7-H19 57°	2.62
5	C1-N2-C4-B5 61°; N2-C4-B5-C6 -178°; C4-B5-C6-N7 3°; B5-C6-N7-H19 -175°	2.83

FC(F)(F)OCc1ncncc1OCn1ncnn1

conformer	shape	energy above the lowest (kcal/mol)
1	F1-C2-O5-C6 177°; C2-O5-C6-C7 164°; O5-C6-C7-N8 108°; C11-C12-O13-C14 -7°; C12-O13-C14-N15 80°	0.00
2	F1-C2-O5-C6 -52°; C2-O5-C6-C7 -81°; O5-C6-C7-N8 -82°; C11-C12-O13-C14 38°; C12-O13-C14-N15 -102°	0.52
3	F1-C2-O5-C6 51°; C2-O5-C6-C7 80°; O5-C6-C7-N8 82°; C11-C12-O13-C14 -34°; C12-O13-C14-N15 99°	0.61
4	F1-C2-O5-C6 -68°; C2-O5-C6-C7 80°; O5-C6-C7-N8 79°; C11-C12-O13-C14 -15°; C12-O13-C14-N15 87°	0.63
5	F1-C2-O5-C6 -66°; C2-O5-C6-C7 -90°; O5-C6-C7-N8 -20°; C11-C12-O13-C14 60°; C12-O13-C14-N15 62°	1.14